Electron affinities of radicals, calculated (gas phase, 298.15 K, ±0.4 kcal/mol)

| radical | anion | electron affinity (kcal/mol) |
| --- | --- | --- |
| [NH]CCSC1CC1 | [NH-]CCSC1CC1 | 23.2 |